Geometry, computed (gas phase, Å, at the energy minimum)

**COC(=O)[C@@H]1NC(=O)[C@H]1Cc1ccccc1, C12H13NO3**

29
COC(=O)[C@@H]1NC(=O)[C@H]1Cc1ccccc1 C12H13NO3
O 1.4912 0.8564 3.2701
C 0.5217 0.4597 1.0993
C 2.2407 -1.6533 3.5449
H 2.4519 -2.7024 3.3764
C 1.2441 0.0991 2.3690
H -2.3905 1.3004 -1.5664
C -1.4999 -0.7913 -0.0743
H -1.1968 -1.8250 0.0987
N 0.1048 1.8461 1.0093
H 0.6160 2.6987 1.1647
H -1.3252 -0.3279 2.0326
C -0.0566 0.5378 -3.9063
H 1.0811 0.1014 0.2350
C -1.2381 1.5863 0.9966
C -1.1043 1.2074 -3.2823
O 1.5697 -1.2012 2.3609
C -0.9879 0.0681 1.0742
H 3.1595 -1.0928 3.6930
H -1.5539 2.0693 -3.7550
H 0.3105 0.8767 -4.8647
O -2.2118 2.2878 0.9391
C 0.5136 -0.5711 -3.2924
H 0.4800 -1.8717 -1.5851
H 1.5991 -1.5234 4.4122
C 0.0373 -1.0039 -2.0588
H -2.5904 -0.7639 -0.0438
H 1.3248 -1.1004 -3.7722
C -1.5792 0.7723 -2.0506
C -1.0114 -0.3390 -1.4242

Rotational constants (GHz): 0.888, 0.342, 0.284

**CC(C)(C)CC(=O)c1cccc(CN)c1, C13H19NO**

34
CC(C)(C)CC(=O)c1cccc(CN)c1 C13H19NO
H -1.3193 0.9935 4.1646
H -1.3900 -1.1195 0.4719
H -3.2718 -0.2101 -0.9546
C -0.7408 0.4411 -1.7469
H 3.3512 0.3912 -1.0679
C 0.6538 1.0010 0.8762
H -3.3914 -1.7546 -1.8037
C 0.4607 1.5512 3.3233
C 2.7898 0.6276 -0.1759
H 0.1824 -1.9572 -2.8529
H -1.5339 -2.6611 -0.3767
C -2.8912 -0.7853 -1.8000
C -1.3782 -0.9675 -1.7012
C 1.2810 1.2202 2.1027
H -1.1382 -1.3234 -3.8275
H -3.1610 -0.2623 -2.7186
H 4.4971 0.7871 1.1059
H 1.1004 1.4601 4.2074
O 1.4679 0.1994 -2.5617
H -0.4934 -0.2451 3.5106
C 1.3953 0.7000 -0.2639
C -0.8954 -1.8075 -2.8809
C 0.7640 0.4355 -1.5965
H -0.4236 1.0534 0.8460
C -1.0454 -1.6859 -0.3946
N -0.7453 0.7260 3.3769
H 3.1627 1.2988 3.1226
H -1.2106 1.0676 -0.9900
H -0.9500 0.8777 -2.7242
H 0.1396 2.5931 3.2690
H -1.3812 -2.7843 -2.8614
H 0.0278 -1.8484 -0.2882
C 3.4203 0.8491 1.0365
C 2.6670 1.1384 2.1735

Rotational constants (GHz): 0.877, 0.402, 0.302

**CC/C=C/CC(=O)OC, C7H12O2**

21
CC/C=C/CC(=O)OC C7H12O2
H -2.8958 1.5396 0.3091
C -1.4421 -0.8164 0.3553
H 4.3731 1.1191 -0.5653
O 2.8632 -0.1409 -1.2321
H 0.0158 -0.1745 1.7136
C 1.0042 -0.9970 -0.0776
H 0.7065 -1.3927 -1.0479
C 1.9481 0.1597 -0.2946
H 1.5914 -1.7816 0.4087
C -0.1839 -0.6259 0.7488
H -4.3707 0.8821 1.0252
H 3.3247 1.7956 -1.8205
C 3.8220 0.8934 -1.4743
H -3.8033 0.2877 -0.5339
H -2.3350 -0.0816 2.1350
C -3.4811 0.6320 0.4489
O 1.9217 1.2091 0.2936
H 4.4843 0.5033 -2.2380
H -3.2688 -1.3227 1.3177
C -2.6494 -0.4377 1.1531
H -1.6249 -1.2506 -0.6248

Rotational constants (GHz): 4.532, 0.580, 0.556

**CC/C=C\CC(=O)OC, C7H12O2**

21
CC/C=C\CC(=O)OC C7H12O2
C -1.1814 -1.9045 0.5986
C -1.3955 -0.5595 1.2193
C 1.7499 2.5889 -1.4836
H -2.4265 -0.3015 1.4390
H -0.7763 1.3163 1.8881
H 2.6269 2.1408 -1.9429
O 1.5311 2.0330 -0.1823
H 0.8861 2.4113 -2.1190
H -1.7065 -2.6564 1.1917
H 1.5850 0.7796 1.9385
C 1.3205 0.7066 -0.1739
O 1.3395 0.0239 -1.1663
C -0.4650 0.3615 1.4838
H -1.1303 -1.2528 -1.4612
H 1.8990 3.6505 -1.3254
C 1.0100 0.2065 1.2145
H -0.1254 -2.1701 0.6033
H -2.7506 -1.6556 -0.8818
H -1.6045 -2.9417 -1.2597
C -1.6995 -1.9416 -0.8394
H 1.3135 -0.8353 1.2589

Rotational constants (GHz): 2.848, 0.912, 0.790

**[SiH3]C/C=C/c1ccccc1, C9H12Si**

22
[SiH3]C/C=C/c1ccccc1 C9H12Si
H -1.1742 -1.9836 -4.7460
C -0.0926 0.8113 3.3890
C 0.6968 1.3936 0.7911
C -0.1906 -0.8255 0.0072
H -0.8261 -1.0359 2.5831
H 1.4191 3.2430 1.5869
H -0.9099 -1.5985 0.2609
C 0.3911 -0.8672 -1.1980
C 0.9361 2.3023 1.8113
H 0.9670 -2.2645 -2.7141
C 0.5446 2.0153 3.1165
C 0.0578 -1.8579 -2.2652
Si -0.9621 -1.0495 -3.6210
C -0.3296 -0.0990 2.3657
H 1.1346 -0.1195 -1.4543
H 0.9825 1.6450 -0.2207
H -0.2555 0.1470 -4.1220
H 0.7272 2.7273 3.9086
H -2.2697 -0.6377 -3.0757
C 0.0694 0.1701 1.0537
H -0.5085 -2.6958 -1.8539
H -0.4075 0.5799 4.3969

Rotational constants (GHz): 3.531, 0.435, 0.407

**[SiH3]C/C=C\c1ccccc1, C9H12Si**

22
[SiH3]C/C=C\c1ccccc1 C9H12Si
C 0.0429 -1.1831 1.0946
C 1.7234 0.5510 1.6263
H 0.5381 -1.8794 1.7619
H 1.5451 2.0312 -1.9267
H -1.6585 -2.3574 1.1826
H 0.1821 0.0705 -1.3468
C -2.1641 -0.6224 -0.0550
H -1.7913 0.3932 -0.1918
C -1.2339 -1.4453 0.7775
C 0.8040 0.5291 -0.5916
H -3.5264 -0.6415 -2.4595
Si -2.4897 -1.4020 -1.7322
H 1.7824 0.1266 2.6201
H -1.2539 -1.4201 -2.5404
H -3.1306 -0.5503 0.4513
H 3.1664 2.0803 2.0351
C 2.4342 2.1984 0.0196
H -2.9543 -2.7918 -1.5504
C 0.8485 -0.0184 0.6942
C 1.5879 1.6285 -0.9244
H 3.0448 3.0511 -0.2415
C 2.5029 1.6518 1.2973

Rotational constants (GHz): 2.513, 0.598, 0.505